# Conformers (calculated, isolated molecules, atoms numbered as in the SMILES, hydrogens last, ±0.4 kJ/mol)

## c1ccc(CCCCc2ccncc2)cc1

conformer: shape, relative energy (kJ/mol)
1: C3-C4-C5-C6 110°; C4-C5-C6-C7 -61°; C5-C6-C7-C8 -179°; C6-C7-C8-C9 -61°; C7-C8-C9-C10 108°, 0.00
2: C3-C4-C5-C6 -67°; C4-C5-C6-C7 -55°; C5-C6-C7-C8 -62°; C6-C7-C8-C9 178°; C7-C8-C9-C10 100°, 0.59
3: C3-C4-C5-C6 104°; C4-C5-C6-C7 -64°; C5-C6-C7-C8 179°; C6-C7-C8-C9 178°; C7-C8-C9-C10 85°, 0.87
4: C3-C4-C5-C6 108°; C4-C5-C6-C7 -63°; C5-C6-C7-C8 179°; C6-C7-C8-C9 64°; C7-C8-C9-C10 -104°, 1.02
5: C3-C4-C5-C6 68°; C4-C5-C6-C7 58°; C5-C6-C7-C8 62°; C6-C7-C8-C9 59°; C7-C8-C9-C10 68°, 1.39

## C=C[C@@H](C)C[C@H](C=C)N(C)C

1: C1-C2-C3-C4 119°; C2-C3-C5-C6 176°; C3-C5-C6-C7 -62°; C5-C6-C7-C8 128°; C5-C6-N9-C10 69°, 0.00
2: C1-C2-C3-C4 -122°; C2-C3-C5-C6 175°; C3-C5-C6-C7 -61°; C5-C6-C7-C8 128°; C5-C6-N9-C10 70°, 1.50
3: C1-C2-C3-C4 124°; C2-C3-C5-C6 -79°; C3-C5-C6-C7 -177°; C5-C6-C7-C8 125°; C5-C6-N9-C10 68°, 2.10
4: C1-C2-C3-C4 117°; C2-C3-C5-C6 66°; C3-C5-C6-C7 -134°; C5-C6-C7-C8 110°; C5-C6-N9-C10 180°, 3.29
5: C1-C2-C3-C4 -6°; C2-C3-C5-C6 67°; C3-C5-C6-C7 56°; C5-C6-C7-C8 100°; C5-C6-N9-C10 -176°, 3.89